# Conformers (computed, isolated molecules, atoms numbered as in the SMILES, hydrogens last, ±0.1 kcal/mol)

## CC(C)(C)COC(=O)c1cc(N)c2c(c1)CCS2

conformer: shape | relative energy (kcal/mol)
1: C1-C2-C5-O6 -179°; C2-C5-O6-C7 179°; C5-O6-C7-O8 1°; O6-C7-C9-C10 -2°; C10-C11-N12-H31 -23° | 0.00
2: C1-C2-C5-O6 63°; C2-C5-O6-C7 -104°; C5-O6-C7-O8 -3°; O6-C7-C9-C10 -179°; C10-C11-N12-H31 -22° | 0.19
3: C1-C2-C5-O6 179°; C2-C5-O6-C7 103°; C5-O6-C7-O8 4°; O6-C7-C9-C10 -2°; C10-C11-N12-H31 -152° | 0.28
4: C1-C2-C5-O6 60°; C2-C5-O6-C7 104°; C5-O6-C7-O8 2°; O6-C7-C9-C10 0°; C10-C11-N12-H31 -156° | 0.88

## CO[C@@H]1CC[C@@H](NC(C)=O)C1=O

1: C1-O2-C3-C4 -166°; C5-C6-N7-C8 -76°; C6-N7-C8-C9 -173° | 0.00
2: C1-O2-C3-C4 -168°; C5-C6-N7-C8 -77°; C6-N7-C8-C9 -171° | 0.06
3: C1-O2-C3-C4 -163°; C5-C6-N7-C8 72°; C6-N7-C8-C9 174° | 0.07
4: C1-O2-C3-C4 -71°; C5-C6-N7-C8 -76°; C6-N7-C8-C9 -172° | 1.32
5: C1-O2-C3-C4 -179°; C5-C6-N7-C8 -75°; C6-N7-C8-C9 -173° | 1.56

## CO[C@@H]1CC[C@H](NC(C)=O)C1=O

1: C1-O2-C3-C4 -170°; C5-C6-N7-C8 77°; C6-N7-C8-C9 172° | 0.00
2: C1-O2-C3-C4 -170°; C5-C6-N7-C8 78°; C6-N7-C8-C9 172° | 0.01
3: C1-O2-C3-C4 -170°; C5-C6-N7-C8 79°; C6-N7-C8-C9 171° | 0.03
4: C1-O2-C3-C4 -169°; C5-C6-N7-C8 78°; C6-N7-C8-C9 172° | 0.20
5: C1-O2-C3-C4 -169°; C5-C6-N7-C8 76°; C6-N7-C8-C9 172° | 1.34

## CC(=O)O[C@@H](N)C(=O)NCc1ccc(Cl)cc1

1: C1-C2-O4-C5 -170°; C2-O4-C5-N6 -69°; O4-C5-N6-H22 55°; O4-C5-C7-O8 28°; C5-C7-N9-C10 178°; hydrogen bond N6-H···O3 2.26 Å | 0.00
2: C1-C2-O4-C5 -170°; C2-O4-C5-N6 -68°; O4-C5-N6-H22 54°; O4-C5-C7-O8 28°; C5-C7-N9-C10 179°; hydrogen bond N6-H···O3 2.25 Å | 2.07
3: C1-C2-O4-C5 170°; C2-O4-C5-N6 151°; O4-C5-N6-H22 50°; O4-C5-C7-O8 24°; C5-C7-N9-C10 -180° | 2.47
4: C1-C2-O4-C5 170°; C2-O4-C5-N6 150°; O4-C5-N6-H22 50°; O4-C5-C7-O8 26°; C5-C7-N9-C10 180° | 2.50

## C=C[C@@H](OC(C)=N)C(=O)OC

1: C1-C2-C3-O4 -3°; C2-C3-O4-C5 -170°; C3-O4-C5-C6 -176°; C2-C3-C8-O9 -102°; C3-C8-O10-C11 -178° | 0.00
2: C1-C2-C3-O4 0°; C2-C3-O4-C5 -170°; C3-O4-C5-C6 -179°; C2-C3-C8-O9 75°; C3-C8-O10-C11 180° | 0.57
3: C1-C2-C3-O4 133°; C2-C3-O4-C5 -175°; C3-O4-C5-C6 -179°; C2-C3-C8-O9 86°; C3-C8-O10-C11 179° | 1.05
4: C1-C2-C3-O4 -121°; C2-C3-O4-C5 -171°; C3-O4-C5-C6 -177°; C2-C3-C8-O9 -91°; C3-C8-O10-C11 -179° | 1.06

## O=C(Nc1ccc2nccnc2c1)Nc1occ2ccccc12

1: O1-C2-N3-C4 0°; C2-N3-C4-C5 -1°; O1-C2-N14-C15 170°; C2-N14-C15-O16 -98° | 0.00
2: O1-C2-N3-C4 1°; C2-N3-C4-C5 3°; O1-C2-N14-C15 174°; C2-N14-C15-O16 -104° | 0.03
3: O1-C2-N3-C4 1°; C2-N3-C4-C5 178°; O1-C2-N14-C15 -170°; C2-N14-C15-O16 98° | 0.12
4: O1-C2-N3-C4 0°; C2-N3-C4-C5 -1°; O1-C2-N14-C15 179°; C2-N14-C15-O16 2° | 2.58
5: O1-C2-N3-C4 0°; C2-N3-C4-C5 -179°; O1-C2-N14-C15 -177°; C2-N14-C15-O16 -5° | 2.67